Calculated positions (Å) and forces (meV/Å, ±9), a distorted molecule. Atoms in the order of the SMILES, hydrogens last

# C#CCCC(=O)/C=C(/O)C=O

Energy above the relaxed shape: 892 meV

C1: at (-1.632, 0.639, -4.231); force (-11872, 2697, -13163)
C2: at (-0.899, 0.474, -3.429); force (9758, -2202, 10767)
C3: at (0.049, 0.256, -2.339); force (5, -16, -17)
C4: at (-0.653, 0.184, -0.990); force (47, 12, -20)
C5: at (0.314, -0.044, 0.151); force (-13, 9, -8)
O6: at (1.511, -0.148, -0.048); force (-21, -1, 15)
C7: at (-0.321, -0.125, 1.480); force (7, 4, -11)
C8: at (0.321, -0.329, 2.649); force (-13, 3, 17)
O9: at (-0.358, -0.386, 3.800); force (25, -4, 5)
C10: at (1.792, -0.512, 2.829); force (1, 1, -31)
O11: at (2.208, -0.689, 3.956); force (8, -3, 31)
H12: at (-2.393, 0.815, -5.099); force (2070, -483, 2389)
H13: at (0.604, -0.665, -2.512); force (7, 12, 20)
H14: at (0.786, 1.058, -2.325); force (10, -6, 13)
H15: at (-1.393, -0.619, -0.979); force (-8, -10, 1)
H16: at (-1.210, 1.103, -0.792); force (8, -9, 4)
H17: at (-1.396, -0.009, 1.522); force (7, -5, -4)
H18: at (0.309, -0.539, 4.491); force (-13, 2, -6)
H19: at (2.432, -0.480, 1.948); force (-10, 0, -3)